Vibrations, calculated (gas phase, harmonic)

CCCO[C@@H]1CNCCC[C@@H](OC)C1, C11H23NO2

Vibrational wavenumbers, cm⁻¹: 32, 40, 47, 76, 114, 130, 173, 179, 205, 219, 254, 263, 280, 303, 314, 351, 408, 419, 443, 454, 496, 542, 584, 643, 737, 775, 780, 813, 856, 879, 899, 903, 928, 936, 992, 997, 1009, 1047, 1086, 1095, 1117, 1135, 1146, 1149, 1161, 1172, 1182, 1188, 1188, 1221, 1231, 1236, 1277, 1280, 1284, 1311, 1329, 1336, 1352, 1370, 1375, 1380, 1389, 1392, 1407, 1413, 1417, 1434, 1442, 1477, 1483, 1486, 1487, 1494, 1502, 1502, 1503, 1508, 1516, 1518, 1522, 1526, 2936, 2974, 2983, 2991, 2995, 3017, 3023, 3036, 3038, 3044, 3048, 3056, 3064, 3071, 3080, 3084, 3087, 3089, 3110, 3112, 3127, 3131, 3575
Zero-point energy: 9.250 eV
Entropy at 298.15 K (vibrations below 60 cm^-1 counted as 60): 518.1 J/(mol K)
Rotational constants (GHz): 0.781, 0.505, 0.360

CCCO[C@@H]1CNCCC[C@H](OC)C1, C11H23NO2

Vibrational wavenumbers, cm⁻¹: 40, 48, 61, 65, 95, 117, 161, 184, 195, 216, 232, 256, 259, 293, 315, 338, 375, 396, 444, 470, 492, 514, 543, 583, 766, 767, 790, 839, 886, 902, 904, 908, 924, 974, 987, 1016, 1033, 1058, 1080, 1090, 1125, 1139, 1143, 1154, 1164, 1175, 1183, 1189, 1196, 1205, 1232, 1257, 1276, 1287, 1293, 1311, 1325, 1331, 1336, 1345, 1353, 1380, 1392, 1399, 1408, 1414, 1419, 1427, 1452, 1473, 1479, 1490, 1492, 1501, 1502, 1503, 1506, 1510, 1514, 1516, 1518, 1530, 2936, 2947, 2965, 2967, 2992, 2995, 3000, 3037, 3045, 3047, 3050, 3051, 3060, 3062, 3084, 3087, 3089, 3100, 3111, 3113, 3121, 3131, 3566
Zero-point energy: 9.238 eV
Entropy at 298.15 K (vibrations below 60 cm^-1 counted as 60): 527.2 J/(mol K)
Rotational constants (GHz): 0.806, 0.410, 0.299

CCCO[C@@H]1N(C(N)=O)C[C@@H](C#N)[C@@]1(F)Cl, C9H13ClFN3O2

Vibrational wavenumbers, cm⁻¹: 35, 45, 57, 74, 90, 110, 131, 142, 183, 196, 218, 221, 259, 286, 302, 334, 369, 377, 398, 414, 483, 496, 549, 572, 588, 603, 624, 682, 743, 778, 787, 882, 910, 924, 938, 984, 1022, 1054, 1082, 1099, 1104, 1122, 1131, 1140, 1188, 1190, 1210, 1237, 1275, 1284, 1305, 1316, 1332, 1362, 1383, 1390, 1406, 1416, 1443, 1464, 1487, 1506, 1522, 1529, 1534, 1631, 1778, 2306, 2995, 3033, 3048, 3049, 3068, 3076, 3087, 3091, 3113, 3128, 3139, 3560, 3681
Zero-point energy: 6.206 eV
Entropy at 298.15 K (vibrations below 60 cm^-1 counted as 60): 544.0 J/(mol K)
Rotational constants (GHz): 0.623, 0.366, 0.282

CCCO[C@@H]1N(C(N)=O)C[C@@H](C#N)[C@]1(F)Cl, C9H13ClFN3O2

Vibrational wavenumbers, cm⁻¹: 35, 37, 63, 79, 89, 109, 144, 149, 166, 195, 216, 241, 262, 284, 295, 311, 362, 380, 400, 417, 454, 491, 542, 561, 584, 610, 667, 692, 746, 780, 789, 882, 918, 936, 969, 987, 992, 1057, 1080, 1100, 1104, 1118, 1130, 1144, 1157, 1187, 1206, 1230, 1268, 1282, 1309, 1316, 1328, 1358, 1380, 1390, 1401, 1416, 1441, 1463, 1486, 1507, 1522, 1530, 1534, 1628, 1779, 2306, 2995, 3033, 3037, 3049, 3070, 3086, 3090, 3091, 3112, 3127, 3141, 3562, 3682
Zero-point energy: 6.203 eV
Entropy at 298.15 K (vibrations below 60 cm^-1 counted as 60): 543.1 J/(mol K)
Rotational constants (GHz): 0.602, 0.394, 0.269

CCCOc1ccc2c(c1O)CCOCC2, C13H18O3

Vibrational wavenumbers, cm⁻¹: 31, 50, 86, 96, 112, 144, 179, 196, 221, 243, 275, 293, 342, 352, 373, 390, 409, 447, 476, 492, 519, 543, 565, 598, 655, 684, 732, 775, 789, 806, 817, 874, 905, 921, 926, 939, 943, 984, 1015, 1046, 1062, 1090, 1095, 1121, 1149, 1169, 1182, 1188, 1214, 1222, 1254, 1268, 1279, 1283, 1313, 1317, 1326, 1341, 1369, 1379, 1386, 1395, 1398, 1419, 1423, 1430, 1471, 1484, 1487, 1495, 1502, 1504, 1512, 1516, 1526, 1537, 1638, 1675, 2989, 2994, 3010, 3028, 3038, 3043, 3044, 3062, 3079, 3088, 3095, 3099, 3115, 3118, 3130, 3181, 3218, 3783
Zero-point energy: 7.983 eV
Entropy at 298.15 K (vibrations below 60 cm^-1 counted as 60): 509.7 J/(mol K)
Rotational constants (GHz): 1.295, 0.259, 0.229

CCCOc1ccncc1, C8H11NO

Vibrational wavenumbers, cm⁻¹: 52, 67, 138, 158, 225, 242, 303, 397, 420, 451, 542, 601, 671, 746, 766, 827, 852, 857, 909, 940, 970, 1001, 1002, 1014, 1075, 1101, 1113, 1142, 1182, 1237, 1268, 1282, 1315, 1322, 1364, 1387, 1419, 1428, 1450, 1487, 1504, 1517, 1521, 1538, 1620, 1644, 3013, 3044, 3046, 3066, 3091, 3119, 3134, 3170, 3177, 3214, 3228
Zero-point energy: 4.858 eV
Entropy at 298.15 K (vibrations below 60 cm^-1 counted as 60): 401.0 J/(mol K)
Rotational constants (GHz): 4.032, 0.657, 0.591